Reaction thermochemistry, calculated (gas phase, 298.15 K, machine-learned potential, ±0.8 kcal/mol)

{"reaction": "CC(=O)Nc1ccc(C(N)=O)nc1 + water, O ⇌ acetic acid, CC(=O)O + NC(=O)c1ccc(N)cn1", "type": "hydrolysis of the C(=O)-N bond", "delta_h_kcal_per_mol": 0.6, "gibbs_energy_of_reaction_kcal_per_mol": -0.7}
{"reaction": "CC(=O)Nc1ccc(C(N)=O)nc1 + nitric acid, O[N+](=O)[O-] ⇌ CC(=O)Nc1cnc(C(N)=O)cc1[N+](=O)[O-] + water, O", "type": "nitration of the aromatic ring with nitric acid", "delta_h_kcal_per_mol": -26.9, "gibbs_energy_of_reaction_kcal_per_mol": -25.0}